Calculated positions (Å), a relaxed molecule. Atoms in no particular order

Positions:
Cl1 2.019 -1.317 -1.398
H2 -0.123 -1.270 1.605
H3 -0.271 -2.262 0.152
H4 -0.259 3.008 0.101
H5 -1.806 2.218 -0.290
H6 1.949 -0.218 0.671
H7 -0.418 2.058 -1.397
O8 -0.268 1.010 0.383
C9 -0.671 -0.190 -0.136
C10 -0.721 2.138 -0.352
C11 0.086 -1.308 0.536
H12 2.112 -1.978 0.846
Br13 -2.621 -0.496 0.170
C14 1.583 -1.182 0.333
H15 -0.592 -0.216 -1.223

Bonds of each atom but hydrogen, with their lengths:
Cl1: C14 1.790
O8: C9 1.368, C10 1.420
C9: O8 1.368, C11 1.508, Br13 1.997, H15 1.090
C10: H4 1.084, H5 1.090, H7 1.091, O8 1.420
C11: H2 1.090, H3 1.089, C9 1.508, C14 1.516
Br13: C9 1.997
C14: Cl1 1.790, H6 1.085, C11 1.516, H12 1.085

C9 [C@H]: H15, Br13, C11 anticlockwise seen from O8

SMILES: CO[C@H](Br)CCCl

Atoms in the order of the SMILES: C10, O8, C9, Br13, C11, C14, Cl1